Tautomeric equilibria, computed (isolated molecules, 298.15 K, machine-learned potential, ±0.03 eV):

| tautomer A | tautomer B | ΔH (A to B) (eV) | ΔG (A to B) (eV) |
| --- | --- | --- | --- |
| COc1ccc(C(NOC(C)=O)C(=O)O)cc1 | C=C(O)ONC(C(=O)O)c1ccc(OC)cc1 | 1.012 | 1.053 |
| COc1ccc(C(NOC(C)=O)C(=O)O)cc1 | COc1ccc(C(NOC(C)=O)=C(O)O)cc1 | 0.677 | 0.708 |
| COc1ccc(C(NOC(C)=O)C(=O)O)cc1 | C=C(O)ONC(=C(O)O)c1ccc(OC)cc1 | 1.932 | 1.964 |